Calculated positions (Å), relaxed molecules. Atoms in the order of the SMILES, hydrogens last

C1: at (1.496, -3.792, -4.822)
O2: at (0.849, -2.673, -4.204)
C3: at (0.694, -2.791, -2.878)
O4: at (1.060, -3.747, -2.240)
C5: at (0.021, -1.596, -2.318)
C6: at (-0.242, -1.523, -1.014)
C7: at (-0.912, -0.326, -0.451)
O8: at (-1.282, 0.627, -1.093)
O9: at (-1.047, -0.451, 0.874)
C10: at (-1.666, 0.669, 1.558)
Si11: at (-0.357, 1.876, 2.206)
C12: at (0.711, 0.965, 3.434)
C13: at (0.676, 2.493, 0.784)
C14: at (-1.270, 3.278, 3.033)
H15: at (1.552, -3.549, -5.877)
H16: at (2.488, -3.930, -4.402)
H17: at (0.914, -4.695, -4.664)
H18: at (-0.248, -0.791, -2.988)
H19: at (0.028, -2.327, -0.345)
H20: at (-2.369, 1.155, 0.881)
H21: at (-2.226, 0.219, 2.378)
H22: at (0.130, 0.626, 4.291)
H23: at (1.170, 0.090, 2.971)
H24: at (1.512, 1.605, 3.805)
H25: at (1.425, 3.203, 1.136)
H26: at (0.060, 2.984, 0.032)
H27: at (1.201, 1.673, 0.293)
H28: at (-1.890, 2.919, 3.855)
H29: at (-0.566, 4.004, 3.443)
H30: at (-1.915, 3.804, 2.328)

Bonds of each atom but hydrogen, with their lengths:
C1: O2 1.433, H15 1.084, H16 1.086, H17 1.086
O2: C1 1.433, C3 1.340
C3: O2 1.340, O4 1.206, C5 1.481
O4: C3 1.206
C5: C3 1.481, C6 1.332, H18 1.081
C6: C5 1.332, C7 1.483, H19 1.080
C7: C6 1.483, O8 1.207, O9 1.338
O8: C7 1.207
O9: C7 1.338, C10 1.451
C10: O9 1.451, Si11 1.895, H20 1.090, H21 1.090
Si11: C10 1.895, C12 1.865, C13 1.863, C14 1.866
C12: Si11 1.865, H22 1.089, H23 1.091, H24 1.090
C13: Si11 1.863, H25 1.090, H26 1.089, H27 1.090
C14: Si11 1.866, H28 1.090, H29 1.091, H30 1.091

Double bonds: C3=O4, C5=C6, C7=O8

SMILES: COC(=O)/C=C/C(=O)OC[Si](C)(C)C

N1: at (0.540, 4.254, -0.013)
C2: at (0.284, 2.887, -0.143)
C3: at (-0.054, 2.338, -1.380)
C4: at (-0.244, 0.970, -1.514)
C5: at (-0.105, 0.108, -0.429)
C6: at (-0.315, -1.353, -0.608)
C7: at (-0.927, -2.137, 0.512)
C8: at (-0.397, -3.484, 0.153)
S9: at (-0.330, -4.659, 1.498)
C10: at (0.517, -2.306, 0.195)
C11: at (0.234, 0.664, 0.806)
C12: at (0.427, 2.029, 0.949)
H13: at (0.076, 4.827, -0.699)
H14: at (0.395, 4.614, 0.916)
H15: at (-0.163, 2.986, -2.241)
H16: at (-0.508, 0.564, -2.482)
H17: at (-0.575, -1.644, -1.624)
H18: at (-1.399, -1.797, 1.417)
H19: at (-0.669, -3.912, -0.807)
H20: at (0.784, -5.282, 1.100)
H21: at (1.382, -2.130, 0.808)
H22: at (0.351, 0.023, 1.671)
H23: at (0.695, 2.437, 1.916)

Bonds of each atom but hydrogen, with their lengths:
N1: C2 1.397, H13 1.007, H14 1.007
C2: N1 1.397, C3 1.395, C12 1.396
C3: C2 1.395, C4 1.388, H15 1.083
C4: C3 1.388, C5 1.393, H16 1.082
C5: C4 1.393, C6 1.487, C11 1.396
C6: C5 1.487, C7 1.498, C10 1.498, H17 1.088
C7: C6 1.498, C8 1.491, C10 1.488, H18 1.076
C8: C7 1.491, S9 1.787, C10 1.492, H19 1.086
S9: C8 1.787, H20 1.337
C10: C6 1.498, C7 1.488, C8 1.492, H21 1.075
C11: C5 1.396, C12 1.386, H22 1.083
C12: C2 1.396, C11 1.386, H23 1.083

Aromatic bonds: C2:C3, C2:C12, C3:C4, C4:C5, C5:C11, C11:C12

SMILES: Nc1ccc([C@@H]2[C@H]3[C@H](S)[C@@H]23)cc1

N1: at (0.504, -2.459, 2.286)
C2: at (0.522, -2.890, 1.213)
C3: at (0.579, -3.395, -0.159)
C4: at (1.208, -2.371, -1.119)
C5: at (0.371, -1.129, -1.251)
C6: at (-0.540, -0.994, -2.298)
C7: at (-1.347, 0.135, -2.383)
C8: at (-1.266, 1.127, -1.415)
C9: at (-0.361, 1.008, -0.357)
C10: at (-0.274, 2.019, 0.699)
C11: at (0.061, 1.830, 2.016)
C12: at (0.035, 3.031, 2.772)
C13: at (-0.318, 4.114, 2.019)
S14: at (-0.617, 3.681, 0.392)
C15: at (0.463, -0.119, -0.300)
H16: at (-0.435, -3.633, -0.478)
H17: at (1.155, -4.320, -0.155)
H18: at (1.317, -2.851, -2.092)
H19: at (2.207, -2.120, -0.762)
H20: at (-0.612, -1.768, -3.052)
H21: at (-2.050, 0.236, -3.197)
H22: at (-1.917, 1.990, -1.469)
H23: at (0.285, 0.856, 2.429)
H24: at (0.260, 3.086, 3.826)
H25: at (-0.414, 5.140, 2.331)
H26: at (1.185, -0.203, 0.502)

Bonds of each atom but hydrogen, with their lengths:
N1: C2 1.156
C2: N1 1.156, C3 1.463
C3: C2 1.463, C4 1.538, H16 1.089, H17 1.090
C4: C3 1.538, C5 1.504, H18 1.090, H19 1.090
C5: C4 1.504, C6 1.394, C15 1.390
C6: C5 1.394, C7 1.390, H20 1.083
C7: C6 1.390, C8 1.388, H21 1.080
C8: C7 1.388, C9 1.397, H22 1.082
C9: C8 1.397, C10 1.465, C15 1.397
C10: C9 1.465, C11 1.372, S14 1.725
C11: C10 1.372, C12 1.419, H23 1.081
C12: C11 1.419, C13 1.365, H24 1.079
C13: C12 1.365, S14 1.710, H25 1.077
S14: C10 1.725, C13 1.710
C15: C5 1.390, C9 1.397, H26 1.082

Triple bond: N1#C2
Aromatic bonds: C5:C6, C5:C15, C6:C7, C7:C8, C8:C9, C9:C15, C10:C11, C10:S14, C11:C12, C12:C13, C13:S14

SMILES: N#CCCc1cccc(-c2cccs2)c1

O1: at (-0.314, 0.861, -1.637)
C2: at (-1.017, 0.789, -0.657)
O3: at (-2.041, 1.641, -0.440)
Si4: at (-0.802, -0.531, 0.709)
O5: at (0.566, -1.370, 0.379)
C6: at (1.782, -0.822, 0.003)
Cl7: at (2.298, 0.491, 1.117)
H8: at (-2.062, 2.255, -1.189)
H9: at (-1.902, -1.497, 0.618)
H10: at (-0.777, 0.137, 2.015)
H11: at (2.543, -1.590, 0.061)
H12: at (1.726, -0.368, -0.980)

Bonds of each atom but hydrogen, with their lengths:
O1: C2 1.208
C2: O1 1.208, O3 1.350, Si4 1.912
O3: C2 1.350, H8 0.969
Si4: C2 1.912, O5 1.638, H9 1.467, H10 1.467
O5: Si4 1.638, C6 1.386
C6: O5 1.386, Cl7 1.798, H11 1.083, H12 1.084
Cl7: C6 1.798

Double bond: O1=C2

SMILES: O=C(O)[SiH2]OCCl